# Bond lengths and angles (computed, gas phase, atoms numbered as in the SMILES, hydrogens last)

## C=C[C@H](OC=N)c1ccc(Cl)cc1

bond: length (Å)
C1=C2: 1.330
C2-C3: 1.498
C3-O4: 1.437
O4-C5: 1.340
C5=N6: 1.266
C3-C7: 1.511
C7:C8: 1.390
C8:C9: 1.391
C9:C10: 1.387
C10-Cl11: 1.732
C10:C12: 1.390
C12:C13: 1.388
C13:C7: 1.394

angle: value (degrees)
C1-C2-C3: 125.6
C2-C3-O4: 108.0
C2-C3-C7: 111.6
O4-C3-C7: 110.4
C3-O4-C5: 116.0
O4-C5-N6: 123.7
C3-C7-C8: 120.7
C3-C7-C13: 119.9
C8-C7-C13: 119.3
C7-C8-C9: 120.7
C8-C9-C10: 119.0
C9-C10-Cl11: 119.4
C9-C10-C12: 121.3
Cl11-C10-C12: 119.3

## C=C[C@H](OC=N)c1ccc(F)cc1

bond: length (Å)
C1=C2: 1.330
C2-C3: 1.498
C3-O4: 1.439
O4-C5: 1.339
C5=N6: 1.266
C3-C7: 1.511
C7:C8: 1.395
C8:C9: 1.388
C9:C10: 1.384
C10-F11: 1.344
C10:C12: 1.382
C12:C13: 1.391
C13:C7: 1.391

angle: value (degrees)
C1-C2-C3: 125.6
C2-C3-O4: 107.8
C2-C3-C7: 111.9
O4-C3-C7: 110.4
C3-O4-C5: 116.3
O4-C5-N6: 123.8
C3-C7-C8: 120.0
C3-C7-C13: 120.6
C8-C7-C13: 119.4
C7-C8-C9: 120.7
C8-C9-C10: 118.3
C9-C10-F11: 118.7
C9-C10-C12: 122.5
F11-C10-C12: 118.8

## C=C[C@H](OC=N)c1ccc(OC)cc1

bond: length (Å)
C1=C2: 1.330
C2-C3: 1.497
C3-O4: 1.440
O4-C5: 1.338
C5=N6: 1.266
C3-C7: 1.509
C7:C8: 1.386
C8:C9: 1.396
C9:C10: 1.390
C10-O11: 1.359
O11-C12: 1.413
C10:C13: 1.398
C13:C14: 1.381
C14:C7: 1.398

angle: value (degrees)
C1-C2-C3: 125.8
C2-C3-O4: 107.8
C2-C3-C7: 111.8
O4-C3-C7: 110.5
C3-O4-C5: 116.2
O4-C5-N6: 123.9
C3-C7-C8: 121.0
C3-C7-C14: 120.2
C8-C7-C14: 118.8
C7-C8-C9: 121.2
C8-C9-C10: 119.3
C9-C10-O11: 124.5
C9-C10-C13: 120.0
O11-C10-C13: 115.6

## C=C[C@H](OC=N)c1ccc([N+](=O)[O-])cc1

bond: length (Å)
C1=C2: 1.330
C2-C3: 1.498
C3-O4: 1.434
O4-C5: 1.342
C5=N6: 1.265
C3-C7: 1.513
C7:C8: 1.395
C8:C9: 1.386
C9:C10: 1.388
C10-N11: 1.469
N11=O12: 1.222
N11-O13: 1.222
C10:C14: 1.385
C14:C15: 1.389
C15:C7: 1.391

angle: value (degrees)
C1-C2-C3: 125.5
C2-C3-O4: 108.2
C2-C3-C7: 111.2
O4-C3-C7: 110.2
C3-O4-C5: 115.8
O4-C5-N6: 123.5
C3-C7-C8: 119.6
C3-C7-C15: 120.6
C8-C7-C15: 119.8
C7-C8-C9: 120.5
C8-C9-C10: 118.3
C9-C10-N11: 118.7
C9-C10-C14: 122.5
N11-C10-C14: 118.8

## C=C[C@H](OC=N)c1ccccc1

bond: length (Å)
C1=C2: 1.330
C2-C3: 1.498
C3-O4: 1.438
O4-C5: 1.339
C5=N6: 1.266
C3-C7: 1.512
C7:C8: 1.391
C8:C9: 1.392
C9:C10: 1.390
C10:C11: 1.392
C11:C12: 1.389
C12:C7: 1.394

angle: value (degrees)
C1-C2-C3: 125.7
C2-C3-O4: 107.9
C2-C3-C7: 111.6
O4-C3-C7: 110.5
C3-O4-C5: 116.1
O4-C5-N6: 123.8
C3-C7-C8: 120.5
C3-C7-C12: 119.9
C8-C7-C12: 119.5
C7-C8-C9: 120.3
C8-C9-C10: 120.0
C9-C10-C11: 119.9
C10-C11-C12: 120.0
C11-C12-C7: 120.2

## C=C[C@H](S)OC=N

bond: length (Å)
C1=C2: 1.330
C2-C3: 1.493
C3-S4: 1.816
C3-O5: 1.424
O5-C6: 1.340
C6=N7: 1.266

angle: value (degrees)
C1-C2-C3: 124.9
C2-C3-S4: 108.1
C2-C3-O5: 108.9
S4-C3-O5: 112.6
C3-O5-C6: 116.1
O5-C6-N7: 123.5